Conformers (calculated, isolated molecules, atoms numbered as in the SMILES, hydrogens last, ±0.1 kcal/mol)

CC(C)(CS)Cc1ccccc1:

{"conformer": "1", "shape": "C1-C2-C4-S5 -61°; C2-C4-S5-H21 72°; C1-C2-C6-C7 -179°; C2-C6-C7-C8 88°", "relative_energy_kcal_per_mol": 0.00}
{"conformer": "2", "shape": "C1-C2-C4-S5 -179°; C2-C4-S5-H21 77°; C1-C2-C6-C7 62°; C2-C6-C7-C8 -91°", "relative_energy_kcal_per_mol": 0.84}
{"conformer": "3", "shape": "C1-C2-C4-S5 -53°; C2-C4-S5-H21 -74°; C1-C2-C6-C7 -175°; C2-C6-C7-C8 88°", "relative_energy_kcal_per_mol": 0.94}
{"conformer": "4", "shape": "C1-C2-C4-S5 -60°; C2-C4-S5-H21 -75°; C1-C2-C6-C7 62°; C2-C6-C7-C8 -89°", "relative_energy_kcal_per_mol": 1.05}
{"conformer": "5", "shape": "C1-C2-C4-S5 60°; C2-C4-S5-H21 -79°; C1-C2-C6-C7 59°; C2-C6-C7-C8 93°", "relative_energy_kcal_per_mol": 1.09}

O=C(Br)CC(=O)C1CC1:

{"conformer": "1", "shape": "O1-C2-C4-C5 111°; C2-C4-C5-O6 131°; C4-C5-C7-C8 144°", "relative_energy_kcal_per_mol": 0.00}
{"conformer": "2", "shape": "O1-C2-C4-C5 -1°; C2-C4-C5-O6 -117°; C4-C5-C7-C8 145°", "relative_energy_kcal_per_mol": 0.22}
{"conformer": "3", "shape": "O1-C2-C4-C5 -100°; C2-C4-C5-O6 9°; C4-C5-C7-C8 -147°", "relative_energy_kcal_per_mol": 0.34}

N#C[C@H](N)C[N+](=O)[O-]:

{"conformer": "1", "shape": "C2-C3-N4-H10 -48°; C2-C3-C5-N6 -172°; C3-C5-N6-O7 51°", "relative_energy_kcal_per_mol": 0.00}
{"conformer": "2", "shape": "C2-C3-N4-H10 -54°; C2-C3-C5-N6 64°; C3-C5-N6-O7 -176°; hydrogen bond N4-H···O8 2.26 Å", "relative_energy_kcal_per_mol": 0.06}
{"conformer": "3", "shape": "C2-C3-N4-H10 173°; C2-C3-C5-N6 -178°; C3-C5-N6-O7 -150°", "relative_energy_kcal_per_mol": 0.83}
{"conformer": "4", "shape": "C2-C3-N4-H10 68°; C2-C3-C5-N6 -61°; C3-C5-N6-O7 -32°", "relative_energy_kcal_per_mol": 0.96}
{"conformer": "5", "shape": "C2-C3-N4-H10 42°; C2-C3-C5-N6 -66°; C3-C5-N6-O7 -42°", "relative_energy_kcal_per_mol": 2.77}

N=C(C[SiH3])c1ccncc1:

{"conformer": "1", "shape": "N1-C2-C3-Si4 -93°; N1-C2-C5-C6 -4°", "relative_energy_kcal_per_mol": 0.00}
{"conformer": "2", "shape": "N1-C2-C3-Si4 -96°; N1-C2-C5-C6 -139°", "relative_energy_kcal_per_mol": 0.86}
{"conformer": "3", "shape": "N1-C2-C3-Si4 -80°; N1-C2-C5-C6 -32°", "relative_energy_kcal_per_mol": 0.95}

C#C[C@@H]1CC[C@H](C2CCC2)CC1:

{"conformer": "1", "shape": "C5-C6-C7-C8 65°; C2 on C3 axial; C7 on C6 equatorial", "relative_energy_kcal_per_mol": 0.00}
{"conformer": "2", "shape": "C5-C6-C7-C8 -67°; C2 on C3 axial; C7 on C6 equatorial", "relative_energy_kcal_per_mol": 1.55}
{"conformer": "3", "shape": "C5-C6-C7-C8 64°", "relative_energy_kcal_per_mol": 6.06}
{"conformer": "4", "shape": "C5-C6-C7-C8 68°", "relative_energy_kcal_per_mol": 6.16}
{"conformer": "5", "shape": "C5-C6-C7-C8 177°", "relative_energy_kcal_per_mol": 7.33}

C#C[C@@H]1CC[C@@H](C2CCC2)CC1:

{"conformer": "1", "shape": "C5-C6-C7-C8 -171°; C2 on C3 equatorial; C7 on C6 equatorial", "relative_energy_kcal_per_mol": 0.00}
{"conformer": "2", "shape": "C5-C6-C7-C8 -169°; C2 on C3 equatorial; C7 on C6 equatorial", "relative_energy_kcal_per_mol": 1.31}
{"conformer": "3", "shape": "C5-C6-C7-C8 68°; C2 on C3 equatorial; C7 on C6 equatorial", "relative_energy_kcal_per_mol": 1.62}
{"conformer": "4", "shape": "C5-C6-C7-C8 50°; C2 on C3 equatorial; C7 on C6 equatorial", "relative_energy_kcal_per_mol": 2.28}
{"conformer": "5", "shape": "C5-C6-C7-C8 -168°", "relative_energy_kcal_per_mol": 6.33}